## Reaction enthalpies from bond strengths (computed, isolated molecules, 298.15 K, bond dissociation enthalpies in kcal/mol, ±0.5 kcal/mol)

C1=CCCC1 + hydrogen chloride (Cl) → ClC1=CCCC1 + hydrogen ([H][H]); broken C-H in C1=CCCC1 113.8, Cl-H in hydrogen chloride (Cl) 103.0; formed C-Cl in ClC1=CCCC1 99.5, H-H in hydrogen ([H][H]) 104.1; ΔH 216.8 - 203.6 = 13.2 kcal/mol

C=C(C)C1=CCCC1 + chlorine (ClCl) → C=C(C)C1=CCC(Cl)C1 + hydrogen chloride (Cl); broken C-H in C=C(C)C1=CCCC1 96.7, Cl-Cl in chlorine (ClCl) 57.8; formed C-Cl in C=C(C)C1=CCC(Cl)C1 82.5, H-Cl in hydrogen chloride (Cl) 103.0; ΔH 154.5 - 185.5 = -31.0 kcal/mol